Computed reaction enthalpies from bond strengths (gas phase, 298.15 K, bond dissociation enthalpies in kJ/mol, from a machine-learned potential, ±2 kJ/mol)

C#CN1CCC(OC(C)=O)C1 + bromine, BrBr → C#CN1CCC(Br)C1 + CC(=O)OBr
Broken: C-O in C#CN1CCC(OC(C)=O)C1 370, Br-Br in bromine, BrBr 192
Formed: C-Br in C#CN1CCC(Br)C1 287, O-Br in CC(=O)OBr 178
ΔH = 562 - 465 = 97 kJ/mol